Calculated conformers of Nc1ccc(/N=C\C=C/F)cc1 (isolated molecules, atoms numbered as in the SMILES, hydrogens last, machine-learned potential, ±0.1 kcal/mol):

| conformer | shape | relative energy (kcal/mol) |
| --- | --- | --- |
| 1 | H13-N1-C2-C3 -29°; C4-C5-N6-C7 -129°; N6-C7-C8-C9 -175° | 0.00 |
| 2 | H13-N1-C2-C3 157°; C4-C5-N6-C7 -125°; N6-C7-C8-C9 -177° | 0.16 |
| 3 | H13-N1-C2-C3 -28°; C4-C5-N6-C7 92°; N6-C7-C8-C9 -180° | 0.64 |